## Calculated interaction energies (isolated molecules, molecules kept rigid in the shapes that they have in contact, zero with the same shapes far apart, from a machine-learned potential, ±0.1 kcal/mol)

### C[C@@H](Br)B(O)O and C1CO1, H···O

distance (Å)  energy (kcal/mol)
1.54          -5.4
1.74          -9.7
1.94          -10.7
2.14          -10.1
2.34          -9.1
2.64          -7.3
2.94          -5.7
3.44          -3.7
3.94          -2.5
4.94          -1.2
5.94          -0.6
7.94          -0.2

### BrN1C=CCC1 and C1CCOC1, Br···C

distance (Å)  energy (kcal/mol)
3.68          -3.1
3.88          -5.1
4.08          -5.5
4.28          -5.3
4.48          -4.7
4.78          -3.7
5.08          -2.9
5.58          -1.8
6.08          -1.1
7.08          -0.5
8.08          -0.3
10.08         -0.1